Computed effects of one substituent (isolated molecules, 298.15 K, ±2 kJ/mol)

**Bond dissociation enthalpy**

substituent: molecule, product, bond dissociation enthalpy (kJ/mol)
- trifluoromethyl: CCOC(=O)NCC(F)(F)F, CCOC([NH])=O + [CH2]C(F)(F)F, 406.8
- tert-butyl: CCOC(=O)NCC(C)(C)C, CCOC([NH])=O + [CH2]C(C)(C)C, 408.4
- dimethylamino: CCOC(=O)NCN(C)C, CCOC([NH])=O + [CH2]N(C)C, 379.9
- methylthio: CCOC(=O)NCSC, CCOC([NH])=O + [CH2]SC, 374.2
- carboxy: CCOC(=O)NCC(=O)O, CCOC([NH])=O + [CH2]C(=O)O, 383.5
- methyl: CCNC(=O)OCC, [CH2]C + CCOC([NH])=O, 401.0
- chloro: CCOC(=O)NCCl, CCOC([NH])=O + [CH2]Cl, 399.5
- acetyl: CCOC(=O)NCC(C)=O, CCOC([NH])=O + [CH2]C(C)=O, 381.7

- methyl: CC=C=CC(=O)OC, CC=C=[C]C(=O)OC + [H], 385.7
- carboxy: COC(=O)C=C=CC(=O)O, COC(=O)[C]=C=CC(=O)O + [H], 386.9
- H: C=C=CC(=O)OC, C=C=[C]C(=O)OC + [H], 389.8
- trifluoromethyl: COC(=O)C=C=CC(F)(F)F, COC(=O)[C]=C=CC(F)(F)F + [H], 395.2
- oxiranyl: COC(=O)C=C=CC1CO1, COC(=O)[C]=C=CC1CO1 + [H], 383.2
- cyano: COC(=O)C=C=CC#N, COC(=O)[C]=C=CC#N + [H], 378.9

**Hydrolysis of the C(=O)-N bond with O**

substituent: molecule, product, reaction enthalpy (kJ/mol)
- acetoxy: COCCN(C)C(=O)COC(C)=O, CC(=O)OCC(=O)O + CNCCOC, 28.5
- trimethylsilyl: COCCN(C)C(=O)C[Si](C)(C)C, CNCCOC + C[Si](C)(C)CC(=O)O, 23.9
- H: COCCN(C)C(C)=O, CC(=O)O + CNCCOC, 22.3
- formyl: COCCN(C)C(=O)CC=O, CNCCOC + O=CCC(=O)O, 30.2
- methyl: CCC(=O)N(C)CCOC, CCC(=O)O + CNCCOC, 21.8
- propargyl: C#CCCC(=O)N(C)CCOC, C#CCCC(=O)O + CNCCOC, 23.4